A relaxed molecule, computed positions (Å). Atoms in the order of the SMILES, hydrogens last

# F/N=C\C=C/[C@H]1CO1

Angles: F1–N2–C3 110°, N2–C3–C4 128°, C3–C4–C5 124°, C4–C5–C6 127°, C5–C6–C7 120°, C5–C6–O8 115°, C7–C6–O8 59°, C6–C7–O8 59°, C6–O8–C7 62°

N2=C3 Z: F1 and C4 on the same side
C4=C5 Z: C3 and C6 on the same side

atom,x (Å),y (Å),z (Å)
F1,1.587,0.396,-3.468
N2,0.302,-0.131,-3.227
C3,0.040,-0.075,-1.976
C4,0.880,0.447,-0.914
C5,0.527,0.457,0.381
C6,-0.726,-0.050,0.958
C7,-0.726,-0.611,2.314
O8,-1.220,0.702,2.075
H9,-0.943,-0.477,-1.765
H10,1.838,0.845,-1.207
H11,1.214,0.882,1.103
H12,-1.505,-0.383,0.284
H13,-1.477,-1.344,2.578
H14,0.206,-0.657,2.862